## Bonds broken and formed, calculated (gas phase, 298.15 K, bond dissociation enthalpies in kcal/mol, from a machine-learned potential, ±0.5 kcal/mol)

C=CCC1CC1=O + hydrogen fluoride (F) → C=CF + CC1CC1=O
Broken: C-C in C=CCC1CC1=O 97.3, F-H in hydrogen fluoride (F) 136.3
Formed: C-F in C=CF 124.1, C-H in CC1CC1=O 98.4
ΔH = 233.6 - 222.5 = 11.1 kcal/mol